**Electron affinities of radicals (calculated, isolated molecules, 298.15 K, ±0.6 kcal/mol)**

radical: anion; electron affinity (kcal/mol)
CC(C)(C)C([NH])C1CO1: CC(C)(C)C([NH-])C1CO1; 28.1
CC(C)(C)C(C)([CH]C(=O)Oc1ccccc1)c1ncccn1: CC(C)(C)C(C)([CH-]C(=O)Oc1ccccc1)c1ncccn1; 49.2
CC(C)(C)C(C)(C)C1=CC=C[N]1: CC(C)(C)C(C)(C)c1ccc[n-]1; 51.0
CC(C)(C)C(C[O])c1ccccc1Cl: CC(C)(C)C(C[O-])c1ccccc1Cl; 55.0